## Conformers of O=C(Nc1ccc2cnccc2c1)n1ccnc1, calculated (gas phase, atoms numbered as in the SMILES, hydrogens last, machine-learned potential, ±0.004 eV)

| conformer | shape | ΔE (eV) |
| --- | --- | --- |
| 1 | O1-C2-N3-C4 3°; C2-N3-C4-C5 -180°; O1-C2-N14-C15 -169° | 0.000 |
| 2 | O1-C2-N3-C4 1°; C2-N3-C4-C5 -179°; O1-C2-N14-C15 2° | 0.007 |
| 3 | O1-C2-N3-C4 0°; C2-N3-C4-C5 -1°; O1-C2-N14-C15 -180° | 0.033 |
| 4 | O1-C2-N3-C4 -1°; C2-N3-C4-C5 -1°; O1-C2-N14-C15 -3° | 0.038 |
| 5 | O1-C2-N3-C4 -145°; C2-N3-C4-C5 -162°; O1-C2-N14-C15 23° | 0.145 |